Conformers (calculated, isolated molecules, atoms numbered as in the SMILES, hydrogens last, machine-learned potential, ±0.004 eV)

**CN(C)[C@H]1CC[C@@H](Cl)SC1**

conformer,shape,energy above the lowest (eV)
1,C1-N2-C4-C5 -72°; N2 on C4 equatorial; Cl8 on C7 axial,0.000
2,C1-N2-C4-C5 171°; N2 on C4 equatorial; Cl8 on C7 axial,0.040
3,C1-N2-C4-C5 62°; N2 on C4 axial; Cl8 on C7 equatorial,0.129
4,C1-N2-C4-C5 -53°; N2 on C4 axial; Cl8 on C7 equatorial,0.260
5,C1-N2-C4-C5 -75°,0.260

**CN(C)[C@H]1CC[C@](F)(P(C)C)c2sncc21**

conformer,shape,energy above the lowest (eV)
1,C1-N2-C4-C5 -57°; C6-C7-P9-C10 45°,0.000
2,C1-N2-C4-C5 70°; C6-C7-P9-C10 161°,0.001
3,C1-N2-C4-C5 -57°; C6-C7-P9-C10 169°,0.009
4,C1-N2-C4-C5 -54°; C6-C7-P9-C10 172°,0.049
5,C1-N2-C4-C5 151°; C6-C7-P9-C10 46°,0.086

**CN(C)[C@H]1CC[C@](N(C)c2cccc3cncnc23)([N+](=O)[O-])C1**

conformer,shape,energy above the lowest (eV)
1,C1-N2-C4-C5 -178°; C6-C7-N8-C9 169°; C7-N8-C10-C11 -40°; C6-C7-N20-O21 -54°,0.000
2,C1-N2-C4-C5 -175°; C6-C7-N8-C9 -48°; C7-N8-C10-C11 -88°; C6-C7-N20-O21 -148°,0.012
3,C1-N2-C4-C5 -178°; C6-C7-N8-C9 178°; C7-N8-C10-C11 -98°; C6-C7-N20-O21 -72°,0.021
4,C1-N2-C4-C5 66°; C6-C7-N8-C9 167°; C7-N8-C10-C11 91°; C6-C7-N20-O21 34°,0.021
5,C1-N2-C4-C5 -173°; C6-C7-N8-C9 -40°; C7-N8-C10-C11 47°; C6-C7-N20-O21 43°,0.035

**CN(C)[C@H]1CC[C@H](N(C)c2ccccc2)CCS1**

conformer,shape,energy above the lowest (eV)
1,C1-N2-C4-C5 160°; C6-C7-N8-C9 -178°; C7-N8-C10-C11 -151°,0.000
2,C1-N2-C4-C5 169°; C6-C7-N8-C9 -69°; C7-N8-C10-C11 -167°,0.019
3,C1-N2-C4-C5 51°; C6-C7-N8-C9 -64°; C7-N8-C10-C11 -44°,0.054
4,C1-N2-C4-C5 -59°; C6-C7-N8-C9 -53°; C7-N8-C10-C11 -135°,0.076
5,C1-N2-C4-C5 -59°; C6-C7-N8-C9 -68°; C7-N8-C10-C11 -174°,0.099

**CN(C)[C@H]1CC[C@@H](N(C)c2ccccc2)CCS1**

conformer,shape,energy above the lowest (eV)
1,C1-N2-C4-C5 170°; C6-C7-N8-C9 59°; C7-N8-C10-C11 -154°,0.000
2,C1-N2-C4-C5 169°; C6-C7-N8-C9 -137°; C7-N8-C10-C11 155°,0.065
3,C1-N2-C4-C5 78°; C6-C7-N8-C9 55°; C7-N8-C10-C11 -45°,0.099
4,C1-N2-C4-C5 167°; C6-C7-N8-C9 -123°; C7-N8-C10-C11 -27°,0.133
5,C1-N2-C4-C5 -58°; C6-C7-N8-C9 -55°; C7-N8-C10-C11 -126°,0.143

**CN(C)[C@H]1CC[C@H](NC#N)[C@@H]2CCC[C@H]2C1**

conformer,shape,energy above the lowest (eV)
1,C1-N2-C4-C5 169°; C6-C7-N8-C9 57°,0.000
2,C1-N2-C4-C5 74°; C6-C7-N8-C9 54°,0.039
3,C1-N2-C4-C5 169°; C6-C7-N8-C9 59°,0.055
4,C1-N2-C4-C5 168°; C6-C7-N8-C9 164°,0.066
5,C1-N2-C4-C5 73°; C6-C7-N8-C9 -92°,0.087